## Isomers, computed (isolated molecules, 298.15 K)

### C9H15N (±0.8 kJ/mol)

| isomer | relative enthalpy (kJ/mol) |
| --- | --- |
| C#CC[C@H]1CC[C@@H]1N(C)C | 0.0 |
| C#CC[C@H]1CC[C@H]1N(C)C | 3.5 |

### C6H6ClNO (±1.7 kJ/mol)

| isomer | relative enthalpy (kJ/mol) |
| --- | --- |
| OCc1cccnc1Cl | 0.0 |
| N#C[C@H]1CC[C@H](Cl)C1=O | 15.1 |
| N#CC[C@H](C=O)/C=C\Cl | 86.5 |
| C#CC[C@](O)(C#N)CCl | 182.4 |
| Clc1cc(C2CC2)on1 | 204.9 |

### C8H10BNO3 (±2 kJ/mol)

| isomer | relative enthalpy (kJ/mol) |
| --- | --- |
| NC(=O)[C@H](B(O)O)c1ccccc1 | 0.0 |
| CC(=O)Cc1ncccc1B(O)O | 61.6 |
| O=C[C@H](Cc1ccncc1)B(O)O | 116.0 |
| Cc1cc(/C=N/O)cc(B(O)O)c1 | 219.6 |
| COc1cncc2c1C[C@H]2B(O)O | 255.4 |

### C7H14S (±1.5 kJ/mol)

| isomer | relative enthalpy (kJ/mol) |
| --- | --- |
| methylthiocyclohexane (CSC1CCCCC1) | 0.0 |
| C=C(C)CSCCC | 65.8 |